Electron affinities of radicals, computed (isolated molecules, 298.15 K, from a machine-learned potential, ±0.8 kcal/mol)

| radical | anion | electron affinity (kcal/mol) |
| --- | --- | --- |
| CC(=O)CS(=O)(=O)C(O)Oc1ncc(O)c(S(C)(=O)=O)c1N[O] | CC(=O)CS(=O)(=O)C(O)Oc1ncc(O)c(S(C)(=O)=O)c1N[O-] | 53.2 |
| CC(=O)CS(=O)(=O)[C](O)Oc1ncc(O)c(S(C)(=O)=O)c1NO | CC(=O)CS(=O)(=O)[C-](O)Oc1ncc(O)c(S(C)(=O)=O)c1NO | 56.6 |
| CC(=O)CS(=O)(=O)C(O)Oc1ncc(O)c(S(C)(=O)=O)c1[N]O | CC(=O)CS(=O)(=O)C(O)Oc1ncc(O)c(S(C)(=O)=O)c1[N-]O | 68.5 |
| [CH2]S(=O)(=O)c1c(O)cnc(OC(O)S(=O)(=O)CC(C)=O)c1NO | [CH2-]S(=O)(=O)c1c(O)cnc(OC(O)S(=O)(=O)CC(C)=O)c1NO | 81.1 |
| CC(=O)CS(=O)(=O)C(O)Oc1ncc([O])c(S(C)(=O)=O)c1NO | CC(=O)CS(=O)(=O)C(O)Oc1ncc([O-])c(S(C)(=O)=O)c1NO | 82.8 |
| CC(=O)[CH]S(=O)(=O)C(O)Oc1ncc(O)c(S(C)(=O)=O)c1NO | CC(=O)[CH-]S(=O)(=O)C(O)Oc1ncc(O)c(S(C)(=O)=O)c1NO | 91.5 |